Enthalpies of homolysis (computed, isolated molecules, 298.15 K, some bonds left out, from a machine-learned potential, ±2 kJ/mol):

C=CC=C(C(=O)c1ccc(N)cc1)C(C)C

bond: radicals formed, enthalpy of homolysis (kJ/mol)
- C-C: C=CC=C([CH]C)C(=O)c1ccc(N)cc1 + [CH3], 294.6
- C-H: C=CC=C([C](C)C)C(=O)c1ccc(N)cc1 + [H], 331.4
- C-C: C=CC=[C]C(C)C + Nc1ccc([C]=O)cc1, 383.4
- N-H: C=CC=C(C(=O)c1ccc([NH])cc1)C(C)C + [H], 384.3
- C-C: C=CC=[C]C(=O)c1ccc(N)cc1 + C[CH]C, 400.0
- C-H: C=[C]C=C(C(=O)c1ccc(N)cc1)C(C)C + [H], 405.7
- C-C: C=CC=C([C]=O)C(C)C + Nc1cc[c]cc1, 408.9
- C-H: C=C[C]=C(C(=O)c1ccc(N)cc1)C(C)C + [H], 414.0
- C-H: [CH2]C(C)C(=CC=C)C(=O)c1ccc(N)cc1 + [H], 424.0
- C-N: C=CC=C(C(=O)c1cc[c]cc1)C(C)C + [NH2], 442.0
- C-H: [CH]=CC=C(C(=O)c1ccc(N)cc1)C(C)C + [H], 468.1
- C-H: C=CC=C(C(=O)c1[c]cc(N)cc1)C(C)C + [H], 468.4
- C-H: C=CC=C(C(=O)c1c[c]c(N)cc1)C(C)C + [H], 473.4
- C-C: [CH]=C + [CH]=C(C(=O)c1ccc(N)cc1)C(C)C, 476.6

C=CC=CC(=O)c1ccc(C(F)(F)F)cc1

- C-C: C=CC=C[C]=O + FC(F)(F)c1cc[c]cc1, 403.9
- C-H: C=[C]C=CC(=O)c1ccc(C(F)(F)F)cc1 + [H], 405.1
- C-C: [CH]=CC=C + O=[C]c1ccc(C(F)(F)F)cc1, 409.7
- C-H: C=C[C]=CC(=O)c1ccc(C(F)(F)F)cc1 + [H], 428.6
- C-H: C=CC=[C]C(=O)c1ccc(C(F)(F)F)cc1 + [H], 456.3
- C-C: C=CC=CC(=O)c1cc[c]cc1 + F[C](F)F, 460.3
- C-H: C=CC=CC(=O)c1[c]cc(C(F)(F)F)cc1 + [H], 466.8
- C-H: [CH]=CC=CC(=O)c1ccc(C(F)(F)F)cc1 + [H], 469.3
- C-H: C=CC=CC(=O)c1c[c]c(C(F)(F)F)cc1 + [H], 477.3
- C-F: C=CC=CC(=O)c1ccc([C](F)F)cc1 + [F], 489.7
- C-C: [CH]=C + [CH]=CC(=O)c1ccc(C(F)(F)F)cc1, 491.2

CC(=O)NC1CC(N)OC1=O

- C-H: CC(=O)N[C]1CC(N)OC1=O + [H], 354.8
- C-C: [CH3] + NC1CC(N[C]=O)C(=O)O1, 375.4
- C-N: CC([NH])=O + NC1C[CH]C(=O)O1, 384.3
- C-N: CC(=O)NC1C[CH]OC1=O + [NH2], 388.2
- C-H: CC(=O)NC1C[C](N)OC1=O + [H], 405.7
- C-N: C[C]=O + [NH]C1CC(N)OC1=O, 406.0
- C-H: [CH2]C(=O)NC1CC(N)OC1=O + [H], 411.6
- C-H: CC(=O)NC1[CH]C(N)OC1=O + [H], 417.4
- N-H: CC(=O)NC1CC([NH])OC1=O + [H], 440.5
- N-H: CC(=O)[N]C1CC(N)OC1=O + [H], 451.8

CCCOC(=O)C(O)O

- C-H: CCCOC(=O)[C](O)O + [H], 351.4
- C-O: CCCOC(=O)[CH]O + [OH], 353.2
- C-C: [CH2]C + [CH2]OC(=O)C(O)O, 375.3
- C-C: CCCO[C]=O + O[CH]O, 376.3
- C-C: [CH3] + [CH2]COC(=O)C(O)O, 378.5
- C-H: CC[CH]OC(=O)C(O)O + [H], 410.9
- C-H: C[CH]COC(=O)C(O)O + [H], 415.3
- C-O: CCC[O] + O=[C]C(O)O, 423.7
- C-H: [CH2]CCOC(=O)C(O)O + [H], 426.0
- O-H: CCCOC(=O)C([O])O + [H], 443.8

COC(=O)c1nc(-c2ccccc2)cs1

- C-O: [CH3] + [O]C(=O)c1nc(-c2ccccc2)cs1, 373.4
- C-H: [CH2]OC(=O)c1nc(-c2ccccc2)cs1 + [H], 415.9
- C-O: C[O] + O=[C]c1nc(-c2ccccc2)cs1, 418.2
- C-C: CO[C]=O + [c]1nc(-c2ccccc2)cs1, 434.3
- C-H: COC(=O)c1nc(-c2[c]cccc2)cs1 + [H], 468.4
- C-H: COC(=O)c1nc(-c2c[c]ccc2)cs1 + [H], 471.4
- C-H: COC(=O)c1nc(-c2cc[c]cc2)cs1 + [H], 472.7
- C-H: COC(=O)c1nc(-c2ccccc2)[c]s1 + [H], 492.6
- C-C: COC(=O)c1n[c]cs1 + [c]1ccccc1, 508.9

CC(C)(C)C1CCN(Cl)CC1

- Cl-N: CC(C)(C)C1CC[N]CC1 + [Cl], 249.6
- C-C: C[C](C)C + ClN1CC[CH]CC1, 351.5
- C-C: [CH3] + C[C](C)C1CCN(Cl)CC1, 359.5
- C-H: CC(C)(C)[C]1CCN(Cl)CC1 + [H], 408.6
- C-H: CC(C)(C)C1[CH]CN(Cl)CC1 + [H], 417.0
- C-H: [CH2]C(C)(C)C1CCN(Cl)CC1 + [H], 425.6

C=Cc1ccnc(C(=O)O)c1

- C-C: C=Cc1c[c]ncc1 + O=[C]O, 431.5
- C-H: C=[C]c1ccnc(C(=O)O)c1 + [H], 434.8
- C-H: C=Cc1c[c]nc(C(=O)O)c1 + [H], 457.0
- C-H: [CH]=Cc1ccnc(C(=O)O)c1 + [H], 465.3
- O-H: C=Cc1ccnc(C([O])=O)c1 + [H], 472.4
- C-O: C=Cc1ccnc([C]=O)c1 + [OH], 473.3
- C-H: C=Cc1[c]cnc(C(=O)O)c1 + [H], 476.0
- C-H: C=Cc1[c]c(C(=O)O)ncc1 + [H], 482.1
- C-C: [CH]=C + O=C(O)c1c[c]ccn1, 487.6

O=S(=O)(O)Oc1ccc(Br)o1

- O-S: O=[S](=O)O + [O]c1ccc(Br)o1, 155.4
- C-Br: O=S(=O)(O)Oc1cc[c]o1 + [Br], 361.1
- C-O: [O]S(=O)(=O)O + Brc1cc[c]o1, 444.4
- C-H: O=S(=O)(O)Oc1c[c]c(Br)o1 + [H], 508.6
- C-H: O=S(=O)(O)Oc1[c]cc(Br)o1 + [H], 510.9